**Proton affinities (computed, gas phase, 298.15 K, ±2 kJ/mol)**

C#CCC=NC(=O)CC1CC1

ion formed	atom	proton affinity (kJ/mol)
C#CCC=[NH+]C(=O)CC1CC1	N	923.0
C#CCC=NC(=[OH+])CC1CC1	O	886.2

C#CCC=NC(C)=O

ion formed	atom	proton affinity (kJ/mol)
C#CCC=[NH+]C(C)=O	N	904.1
C#CCC=NC(C)=[OH+]	O	870.3

C#CCCC(=O)N=Cc1ccc(C)cc1

ion formed	atom	proton affinity (kJ/mol)
C#CCCC(=O)[NH+]=Cc1ccc(C)cc1	N	954.5
C#CCCC(=[OH+])N=Cc1ccc(C)cc1	O	907.2

C#CCCC(=O)N=Cc1ccncc1

ion formed	atom	proton affinity (kJ/mol)
C#CCCC(=O)N=Cc1cc[nH+]cc1	N	926.3
C#CCCC(=O)[NH+]=Cc1ccncc1	N	908.5
C#CCCC(=[OH+])N=Cc1ccncc1	O	865.9